Proton affinities, computed (isolated molecules, 298.15 K, machine-learned potential, ±2 kJ/mol):

C1CCC2SCNCC2NC1:

ion formed: atom, proton affinity (kJ/mol)
C1CCC2SC[NH2+]CC2NC1: N, 958
C1CCC2SCNCC2[NH2+]C1: N, 956
C1CCC2[SH+]CNCC2NC1: S, 874

CCC1CC(OC)C(=O)O1:

CCC1CC(OC)C(=[OH+])O1: O, 857
CCC1CC([OH+]C)C(=O)O1: O, 809
CCC1CC(OC)C(=O)[OH+]1: O, 778

CS(=O)COC=CC=O:

CS(=[OH+])COC=CC=O: O, 912

C=C(C)C=CC1CC1C=O:

C=C(C)C=CC1CC1C=[OH+]: O, 855

CC(=N)OCCCl:

CC(=[NH2+])OCCCl: N, 936
CC(=N)[OH+]CCCl: O, 771

O=C(O)CCC(O)(O)C1CCC1:

OC(=[OH+])CCC(O)(O)C1CCC1: O, 889

NC(=O)C1CC(N)C1:

NC(=O)C1CC([NH3+])C1: N, 984

C=C(C)CC(=NC)OC:

C=C(C)CC(=[NH+]C)OC: N, 977
C=C(C)CC(=NC)[OH+]C: O, 797

CC(=O)Nc1nc(O)c[nH]1:

CC(=O)Nc1[nH]cc(O)[nH+]1: N, 935
CC(=[OH+])Nc1nc(O)c[nH]1: O, 890
CC(=O)Nc1nc([OH2+])c[nH]1: O, 759

N#Cc1c(CN)cnc2nc(C=O)cnc12:

N#Cc1c(CN)c[nH+]c2nc(C=O)cnc12: N, 899
N#Cc1c(C[NH3+])cnc2nc(C=O)cnc12: N, 881
N#Cc1c(CN)cnc2[nH+]c(C=O)cnc12: N, 879
N#Cc1c(CN)cnc2nc(C=O)c[nH+]c12: N, 866
N#Cc1c(CN)cnc2nc(C=[OH+])cnc12: O, 812
[NH+]#Cc1c(CN)cnc2nc(C=O)cnc12: N, 791

Cc1cccc(C(=O)CC(N)=O)c1:

Cc1cccc(C(=O)CC(N)=[OH+])c1: O, 921

O=Cc1cccc(NCS)c1:

O=Cc1cccc([NH2+]CS)c1: N, 880
[OH+]=Cc1cccc(NCS)c1: O, 855